Distorted molecules, calculated positions (Å) and forces (eV/Å, ±0.009). Atoms in the order of the SMILES, hydrogens last

CC(=O)[C@@H]1CC[C@@H](CN)CC1:

Energy above the relaxed shape: 0.516 eV

28
positions, forces
C 1.250 -2.650 2.551 0.002 0.010 0.023
C 1.247 -2.377 1.066 0.015 -0.051 -0.042
O 1.487 -3.255 0.266 0.008 0.008 0.065
C 0.907 -0.965 0.626 -0.148 -0.146 -0.203
C -0.570 -0.659 0.912 -0.026 -0.028 0.002
C -0.936 0.751 0.463 0.026 0.003 -0.017
C -0.621 0.975 -1.012 -0.015 0.013 0.023
C -0.977 2.385 -1.459 -0.005 0.024 0.023
N -2.413 2.631 -1.330 0.009 0.014 0.002
C 0.849 0.672 -1.284 -0.149 -0.177 -0.126
C 1.223 -0.739 -0.847 -1.670 -2.112 -1.728
H 0.233 -2.594 2.939 -0.001 0.000 0.002
H 1.841 -1.902 3.079 -0.009 -0.007 -0.004
H 1.648 -3.643 2.737 0.002 0.001 -0.004
H 1.507 -0.279 1.236 0.032 0.019 -0.039
H -1.186 -1.387 0.374 0.030 0.012 0.009
H -0.787 -0.778 1.974 0.001 0.011 0.013
H -0.361 1.475 1.053 -0.005 0.010 0.004
H -1.989 0.954 0.652 -0.008 -0.002 -0.001
H -1.226 0.272 -1.600 0.019 -0.003 -0.004
H -0.601 2.537 -2.478 0.001 0.002 -0.007
H -0.457 3.100 -0.816 -0.006 -0.006 -0.011
H -2.920 2.077 -2.008 0.001 -0.004 -0.005
H -2.625 3.598 -1.534 0.000 -0.012 0.001
H 1.463 1.400 -0.744 0.035 -0.018 0.040
H 1.066 0.803 -2.346 0.009 -0.001 0.007
H 2.280 -0.935 -1.032 -0.111 -0.141 -0.121
H 0.557 -1.617 -1.556 1.961 2.581 2.098

C=C(C)C/C(=N/C)OC(F)(F)F:

Energy above the relaxed shape: 3.569 eV

22
positions, forces
C 2.673 -0.740 -0.085 -0.403 0.050 1.782
C 1.331 -1.034 -0.148 5.888 0.169 2.369
C 0.773 -2.120 0.666 1.700 -3.629 -1.228
C 0.589 -0.298 -1.057 -5.730 1.158 -3.766
C -0.778 0.156 -0.379 10.462 5.071 -0.482
N -1.815 -0.319 -0.459 -10.027 -3.177 0.229
C -3.055 0.234 0.278 8.502 3.539 1.137
O -0.487 1.409 0.441 -3.071 -3.408 1.194
C 0.132 2.465 0.007 -9.484 0.894 1.318
F -0.248 3.461 0.902 0.391 -0.018 -1.486
F -0.208 2.726 -1.234 -1.242 1.547 -1.622
F 1.282 2.329 0.023 12.469 -0.220 0.604
H 3.295 -1.164 0.738 -0.495 -0.057 -0.984
H 3.142 0.135 -0.562 -0.555 -0.620 -0.164
H 1.501 -2.705 1.289 0.201 0.921 -0.883
H 0.389 -2.934 -0.008 -0.063 0.768 0.416
H 0.065 -1.976 1.388 -2.380 1.347 1.346
H 0.194 -1.064 -1.827 0.449 1.264 0.644
H 0.975 0.609 -1.632 0.103 -1.589 1.098
H -2.740 0.120 1.301 -0.784 -0.115 0.482
H -3.129 1.300 0.064 0.216 0.046 0.092
H -3.849 -0.167 -0.020 -6.144 -3.939 -2.097